Tautomeric equilibria, calculated (isolated molecules, 298.15 K, machine-learned potential, ±0.02 eV):

tautomer A: tautomer B | ΔH (A to B) (eV) | ΔG (A to B) (eV)
CC(=O)NCC(O)CN(C)C: C=C(O)NCC(O)CN(C)C | 1.098 | 1.183